# Bond strengths of CCSSCc1ccc(C(F)(F)F)cc1, calculated (isolated molecules, 298.15 K, machine-learned potential, ±3 kJ/mol)

bond: radicals formed; bond dissociation enthalpy (kJ/mol)
- C-S: CCS[S] + [CH2]c1ccc(C(F)(F)F)cc1; 203
- C-S: ethyl radical ([CH2]C) + FC(F)(F)c1ccc(CS[S])cc1; 255
- S-S: CC[S] + FC(F)(F)c1ccc(C[S])cc1; 287
- C-C: methyl radical ([CH3]) + [CH2]SSCc1ccc(C(F)(F)F)cc1; 358
- C-H: CCSS[CH]c1ccc(C(F)(F)F)cc1 + hydrogen atom ([H]); 361
- C-H: C[CH]SSCc1ccc(C(F)(F)F)cc1 + hydrogen atom ([H]); 396
- C-C: [CH2]SSCC + FC(F)(F)c1cc[c]cc1; 416
- C-H: [CH2]CSSCc1ccc(C(F)(F)F)cc1 + hydrogen atom ([H]); 422
- C-C: CCSSCc1cc[c]cc1 + F[C](F)F; 463
- C-H: CCSSCc1[c]cc(C(F)(F)F)cc1 + hydrogen atom ([H]); 476
- C-H: CCSSCc1c[c]c(C(F)(F)F)cc1 + hydrogen atom ([H]); 478
- C-F: CCSSCc1ccc([C](F)F)cc1 + fluorine atom ([F]); 498